A relaxed molecule: calculated positions (Å); atoms in the order of the SMILES, hydrogens last

**O=[N+]([O-])CSCc1ccccc1**

Bonds of each atom but hydrogen, with their lengths:
O1: N2 1.219
N2: O1 1.219, O3 1.224, C4 1.500
O3: N2 1.224
C4: N2 1.500, S5 1.783, H13 1.083, H14 1.088
S5: C4 1.783, C6 1.822
C6: S5 1.822, C7 1.498, H15 1.089, H16 1.087
C7: C6 1.498, C8 1.397, C12 1.393
C8: C7 1.397, C9 1.387, H17 1.083
C9: C8 1.387, C10 1.393, H18 1.081
C10: C9 1.393, C11 1.389, H19 1.081
C11: C10 1.389, C12 1.393, H20 1.080
C12: C7 1.393, C11 1.393, H21 1.082

Double bond: O1=N2
Aromatic bonds: C7:C8, C7:C12, C8:C9, C9:C10, C10:C11, C11:C12

| atom | x (Å) | y (Å) | z (Å) |
| --- | --- | --- | --- |
| O1 | -2.648 | 1.306 | 3.251 |
| N2 | -1.922 | 1.210 | 2.277 |
| O3 | -1.637 | 2.119 | 1.509 |
| C4 | -1.300 | -0.126 | 1.997 |
| S5 | 0.418 | -0.161 | 2.474 |
| C6 | 1.175 | 0.733 | 1.079 |
| C7 | 0.885 | 0.107 | -0.251 |
| C8 | 1.466 | -1.113 | -0.604 |
| C9 | 1.186 | -1.698 | -1.830 |
| C10 | 0.315 | -1.073 | -2.719 |
| C11 | -0.271 | 0.138 | -2.375 |
| C12 | 0.012 | 0.725 | -1.144 |
| H13 | -1.838 | -0.850 | 2.597 |
| H14 | -1.415 | -0.306 | 0.930 |
| H15 | 2.239 | 0.698 | 1.310 |
| H16 | 0.848 | 1.769 | 1.109 |
| H17 | 2.136 | -1.603 | 0.091 |
| H18 | 1.647 | -2.639 | -2.095 |
| H19 | 0.098 | -1.528 | -3.675 |
| H20 | -0.947 | 0.629 | -3.060 |
| H21 | -0.447 | 1.666 | -0.869 |